## Tautomers, calculated (isolated molecules, 298.15 K, from a machine-learned potential, ±0.5 kcal/mol)

{"tautomer_a": "COC(O)C(=O)OCC(F)(F)F", "tautomer_b": "COC(O)=C(O)OCC(F)(F)F", "delta_h_a_to_b_kcal_per_mol": 29.8, "delta_g_a_to_b_kcal_per_mol": 29.6}
{"tautomer_a": "COC(O)C(=O)OCC(F)(F)F", "tautomer_b": "COC(=O)C(O)OCC(F)(F)F", "delta_h_a_to_b_kcal_per_mol": -1.7, "delta_g_a_to_b_kcal_per_mol": -1.6}
{"tautomer_a": "COC(O)C(=O)OCC(N)=O", "tautomer_b": "COC(=O)C(O)OCC(=N)O", "delta_h_a_to_b_kcal_per_mol": 13.1, "delta_g_a_to_b_kcal_per_mol": 13.1}
{"tautomer_a": "COC(O)C(=O)OCC(N)=O", "tautomer_b": "COC(O)=C(O)OCC(=N)O", "delta_h_a_to_b_kcal_per_mol": 41.9, "delta_g_a_to_b_kcal_per_mol": 42.4}
{"tautomer_a": "COC(O)C(=O)OCC(N)=O", "tautomer_b": "COC(O)C(=O)OC=C(N)O", "delta_h_a_to_b_kcal_per_mol": 25.6, "delta_g_a_to_b_kcal_per_mol": 25.2}
{"tautomer_a": "COC(O)C(=O)OCC(N)=O", "tautomer_b": "COC(=O)C(O)OC=C(N)O", "delta_h_a_to_b_kcal_per_mol": 23.6, "delta_g_a_to_b_kcal_per_mol": 23.3}